## Computed electron affinities of radicals (gas phase, 298.15 K, ±0.5 kcal/mol)

radical: anion | electron affinity (kcal/mol)
[NH]Cc1cccc(C(N)=O)c1: [NH-]Cc1cccc(C(N)=O)c1 | 31.9
[NH]C(=O)c1cccc(CN)c1: [NH-]C(=O)c1cccc(CN)c1 | 71.7
COC(=O)c1cnc([NH])cn1: COC(=O)c1cnc([NH-])cn1 | 67.0
C[Si](C)(C)[N]C(=S)Nc1ccc(N)cc1: C[Si](C)(C)[N-]C(=S)Nc1ccc(N)cc1 | 69.2
C[Si](C)(C)NC(=S)[N]c1ccc(N)cc1: C[Si](C)(C)NC(=S)[N-]c1ccc(N)cc1 | 62.1
C[Si](C)(C)NC(=S)Nc1ccc([NH])cc1: C[Si](C)(C)NC(=S)Nc1ccc([NH-])cc1 | 52.0
[CH2]S(=O)(=O)C1CC(=O)N(Br)C1: [CH2-]S(=O)(=O)C1CC(=O)N(Br)C1 | 66.2
CS(=O)(=O)[C]1CC(=O)N(Br)C1: CS(=O)(=O)[C-]1CC(=O)N(Br)C1 | 60.8
CS(=O)(=O)C1[CH]C(=O)N(Br)C1: CS(=O)(=O)C1[CH-]C(=O)N(Br)C1 | 65.7
N#Cc1ccc([O])cn1: N#Cc1ccc([O-])cn1 | 77.4
[CH2]S(=O)(=O)c1ccnc(C)n1: [CH2-]S(=O)(=O)c1ccnc(C)n1 | 61.0
[O]Cc1ccnc(C(F)(F)F)c1: [O-]Cc1ccnc(C(F)(F)F)c1 | 62.9
CSN1CCN([NH])CC1: CSN1CCN([NH-])CC1 | 8.2
[NH]C(=O)c1nc2ccc(-c3ccccc3)cc2[nH]1: [NH-]C(=O)c1nc2ccc(-c3ccccc3)cc2[nH]1 | 79.4
NC(=O)C1=Nc2ccc(-c3ccccc3)cc2[N]1: NC(=O)c1nc2ccc(-c3ccccc3)cc2[n-]1 | 85.1